# Enthalpies of isomers, computed (isolated molecules, 298.15 K, from a machine-learned potential, ±0.8 kJ/mol)

## C5H12N2OS

isomer	ΔH relative to the lowest isomer listed (kJ/mol)
CN(C)C/N=C\[S@@](C)=O	5
CN(C)C/N=C/[S@@](C)=O	0

## C13H11N5O2

isomer	ΔH relative to the lowest isomer listed (kJ/mol)
OCCc1cc(/C=N\O)c2c(c1)ncc1nnncc12	3
OCCc1cc(/C=N/O)c2c(c1)ncc1nnncc12	0

## C9H11OP

isomer	ΔH relative to the lowest isomer listed (kJ/mol)
C#C/C(=C/C=C)C(=O)P(C)C	10
C#C/C(=C\C=C)C(=O)P(C)C	0

## C6H11NO2

isomer	ΔH relative to the lowest isomer listed (kJ/mol)
CC(=O)NC/C=C\CO	0
CC(=O)NC/C=C/CO	9